Electron affinities of radicals, calculated (isolated molecules, 298.15 K, from a machine-learned potential, ±0.6 kcal/mol)

radical: anion | electron affinity (kcal/mol)
- CSc1cccc(C(=O)[CH]C(C)C)c1: CSc1cccc(C(=O)[CH-]C(C)C)c1 | 48.9